Calculated geometry (isolated molecules, Å, at the energy minimum)

C=CC[C@H](C=C)OC(=O)CC(=C)C, C11H16O2

29
C=CC[C@H](C=C)OC(=O)CC(=C)C
C 1.7366 -1.8540 -0.3472
C 0.7016 -1.7804 -1.1816
C 0.4845 -0.6505 -2.1375
C -0.7843 0.1475 -1.8359
C -1.0112 1.2180 -2.8551
C -1.0790 2.5229 -2.6055
O -0.6463 0.7562 -0.5443
C -1.2579 0.1462 0.4876
O -1.9563 -0.8300 0.3870
C -0.9221 0.8354 1.7877
C 0.3157 0.2249 2.4008
C 1.4536 0.9165 2.4736
C 0.1819 -1.1786 2.9067
H 2.4917 -1.0792 -0.3224
H 1.8524 -2.6844 0.3345
H -0.0529 -2.5594 -1.1690
H 1.3349 0.0331 -2.1149
H 0.3946 -1.0338 -3.1574
H -1.6414 -0.5267 -1.8044
H -1.1128 0.8547 -3.8714
H -1.2397 3.2294 -3.4060
H -0.9773 2.9069 -1.6015
H -1.7749 0.6965 2.4516
H -0.7665 1.8957 1.6047
H 1.5218 1.9286 2.0994
H 2.3425 0.4823 2.9102
H -0.1600 -1.8445 2.1141
H 1.1313 -1.5460 3.2906
H -0.5602 -1.2271 3.7055

Rotational constants (GHz): 1.084, 0.574, 0.484

O=C(O)[C@]12C[C@H](C(F)(F)F)[C@@H]1CCN2, C8H10F3NO2

24
O=C(O)[C@]12C[C@H](C(F)(F)F)[C@@H]1CCN2
O 0.9023 1.1300 1.8340
C 0.1313 1.3492 0.9346
O -0.7686 2.3526 0.9972
C 0.1513 0.6834 -0.4382
C -1.2772 0.5706 -1.0613
C -1.3506 -0.8979 -0.5075
C -2.0968 -1.1038 0.7779
F -1.6996 -0.3059 1.7765
F -3.4090 -0.8894 0.6075
F -1.9544 -2.3641 1.2083
C 0.2000 -0.8249 -0.4973
C 1.5027 -1.2043 0.1728
C 2.3725 -0.0453 -0.4339
N 1.4410 0.9853 -1.0482
H -0.6528 2.7577 1.8663
H -1.2459 0.5605 -2.1473
H -2.0213 1.2750 -0.7057
H -1.7575 -1.6353 -1.1949
H 0.3990 -0.9808 -1.5621
H 1.4684 -1.1348 1.2547
H 1.8837 -2.1782 -0.1243
H 2.9841 0.4043 0.3456
H 3.0221 -0.4197 -1.2225
H 1.7755 1.9157 -0.8322

Rotational constants (GHz): 1.126, 0.602, 0.528

O=C(O)[C@]12C[C@@H](C(F)(F)F)[C@H]1CCN2, C8H10F3NO2

24
O=C(O)[C@]12C[C@@H](C(F)(F)F)[C@H]1CCN2
O 2.3985 -1.1397 -1.7728
C 2.0485 -1.2327 -0.6272
O 2.8542 -1.6715 0.3457
C 0.6832 -0.7931 -0.1400
C -0.4133 -0.7579 -1.2332
C -0.3509 0.7829 -1.2294
C -1.6474 1.5327 -1.1781
F -2.4853 1.0669 -0.2364
F -1.4525 2.8318 -0.9150
F -2.2995 1.4527 -2.3435
C 0.5644 0.7602 0.0217
C -0.0178 0.9504 1.4255
C -0.5686 -0.4183 1.8143
N 0.3691 -1.3500 1.1669
H 2.3044 -1.6690 1.1523
H -0.1411 -1.2303 -2.1711
H -1.3615 -1.1501 -0.8692
H 0.1942 1.1624 -2.0907
H 1.4833 1.3228 -0.1154
H -0.7687 1.7341 1.4839
H 0.7985 1.2146 2.0961
H -0.5749 -0.5806 2.8898
H -1.5876 -0.5401 1.4396
H -0.0290 -2.2783 1.0862

Rotational constants (GHz): 1.275, 0.495, 0.422

O=C(O)c1cnccc1Cc1ncc[nH]1, C10H9N3O2

24
O=C(O)c1cnccc1Cc1ncc[nH]1
O -1.7159 -1.0609 -1.3724
C -0.6519 -1.1054 -1.9502
O -0.5093 -1.7766 -3.1043
C 0.6098 -0.4826 -1.4906
C 1.8247 -1.0323 -1.9174
N 3.0190 -0.6036 -1.5226
C 3.0298 0.4270 -0.6707
C 1.8852 1.0536 -0.2034
C 0.6313 0.6077 -0.6109
C -0.5932 1.3226 -0.0924
C -1.0031 0.8101 1.2496
N -0.6645 1.3512 2.3988
C -1.2222 0.5354 3.3586
C -1.8951 -0.5001 2.7738
N -1.7457 -0.3121 1.4218
H -1.3676 -2.1781 -3.2908
H 1.8168 -1.8683 -2.6027
H 4.0060 0.7696 -0.3536
H 1.9599 1.8839 0.4850
H -0.3463 2.3741 0.0376
H -1.4179 1.2421 -0.7957
H -1.1120 0.7463 4.4071
H -2.4551 -1.3206 3.1814
H -2.0826 -0.8830 0.6642

Rotational constants (GHz): 0.960, 0.480, 0.355

COC(=O)c1nnccc1[C@H](C(C)=O)c1nnsc1C, C12H12N4O3S

32
COC(=O)c1nnccc1[C@H](C(C)=O)c1nnsc1C
C 0.0344 -2.0392 -4.0147
O 0.0143 -2.3285 -2.6104
C -0.5839 -1.4104 -1.8720
O -1.0756 -0.3933 -2.3094
C -0.6079 -1.7558 -0.4141
N -0.6672 -3.0594 -0.1527
N -0.7696 -3.4887 1.1005
C -0.8138 -2.5882 2.0757
C -0.7463 -1.2144 1.8649
C -0.6346 -0.7492 0.5710
C -0.5739 0.7240 0.2392
C 0.5692 1.0773 -0.7257
C 0.3781 2.3419 -1.5080
O 1.5576 0.3850 -0.8132
C -0.4440 1.6276 1.4363
N -1.4475 2.5324 1.6654
N -1.2507 3.2993 2.6764
S 0.2153 2.9474 3.4212
C 0.6006 1.7081 2.3303
C 1.8504 0.8897 2.4093
H 0.5848 -1.1205 -4.1982
H 0.5311 -2.8853 -4.4731
H -0.9800 -1.9348 -4.3897
H -0.9050 -2.9964 3.0726
H -0.7862 -0.5357 2.7046
H -1.5041 1.0067 -0.2550
H -0.0479 3.1274 -0.8848
H 1.3221 2.6607 -1.9387
H -0.3363 2.1264 -2.3038
H 1.8453 0.2669 3.3036
H 1.9431 0.2472 1.5380
H 2.7283 1.5318 2.4543

Rotational constants (GHz): 0.564, 0.230, 0.189

CO[C@H]1C[C@H](O)CCC1=O, C7H12O3

22
CO[C@H]1C[C@H](O)CCC1=O
C -1.7006 1.2629 -2.3438
O -1.6398 0.1369 -1.4883
C -0.6643 0.2562 -0.4946
C -0.9594 -0.7943 0.5741
C 0.0700 -0.7877 1.6890
O -0.0624 0.4663 2.3571
C 1.4796 -0.9751 1.1425
C 1.8091 0.0736 0.0763
C 0.7577 0.0551 -1.0088
O 1.0147 -0.1395 -2.1744
H -1.9393 2.1651 -1.7723
H -2.4970 1.0712 -3.0564
H -0.7632 1.4057 -2.8803
H -0.7013 1.2504 -0.0271
H -0.9735 -1.7755 0.0960
H -1.9505 -0.6051 0.9829
H -0.1596 -1.5997 2.3851
H 0.5284 0.4702 3.1127
H 2.2040 -0.9203 1.9577
H 1.5587 -1.9764 0.7130
H 1.8078 1.0631 0.5383
H 2.7809 -0.1032 -0.3787

Rotational constants (GHz): 2.133, 1.062, 0.824